**Bond dissociation enthalpies, calculated (gas phase, 298.15 K, ±2 kJ/mol)**

N#CCCC(=O)SCc1ccc(C(F)(F)F)cc1

| bond | radicals formed | bond dissociation enthalpy (kJ/mol) |
| --- | --- | --- |
| C-S | N#CCCC(=O)[S] + [CH2]c1ccc(C(F)(F)F)cc1 | 276.3 |
| C-S | N#CCC[C]=O + FC(F)(F)c1ccc(C[S])cc1 | 323.3 |
| C-C | [CH2]C#N + [CH2]C(=O)SCc1ccc(C(F)(F)F)cc1 | 323.6 |
| C-C | [CH2]CC#N + O=[C]SCc1ccc(C(F)(F)F)cc1 | 350.8 |
| C-H | N#CCCC(=O)S[CH]c1ccc(C(F)(F)F)cc1 + [H] (hydrogen atom) | 358.0 |
| C-H | N#C[CH]CC(=O)SCc1ccc(C(F)(F)F)cc1 + [H] (hydrogen atom) | 391.2 |
| C-H | N#CC[CH]C(=O)SCc1ccc(C(F)(F)F)cc1 + [H] (hydrogen atom) | 394.4 |
| C-C | [CH2]SC(=O)CCC#N + FC(F)(F)c1cc[c]cc1 | 409.7 |
| C-C | N#CCCC(=O)SCc1cc[c]cc1 + F[C](F)F | 462.8 |
| C-H | N#CCCC(=O)SCc1[c]cc(C(F)(F)F)cc1 + [H] (hydrogen atom) | 474.2 |
| C-H | N#CCCC(=O)SCc1c[c]c(C(F)(F)F)cc1 + [H] (hydrogen atom) | 478.1 |
| C-F | N#CCCC(=O)SCc1ccc([C](F)F)cc1 + [F] (fluorine atom) | 497.6 |
| C-C | [C]#N + [CH2]CC(=O)SCc1ccc(C(F)(F)F)cc1 | 502.1 |

N#CCCSC(=O)CC(F)F

| bond | radicals formed | bond dissociation enthalpy (kJ/mol) |
| --- | --- | --- |
| C-C | [CH2]C#N + [CH2]SC(=O)CC(F)F | 321.5 |
| C-S | N#CCC[S] + O=[C]CC(F)F | 322.5 |
| C-S | [CH2]CC#N + O=C([S])CC(F)F | 329.5 |
| C-C | N#CCCS[C]=O + [CH2]C(F)F | 355.1 |
| C-C | [CH2]C(=O)SCCC#N + F[CH]F | 370.5 |
| C-H | N#C[CH]CSC(=O)CC(F)F + [H] (hydrogen atom) | 388.4 |
| C-H | N#CCCSC(=O)[CH]C(F)F + [H] (hydrogen atom) | 406.5 |
| C-H | N#CC[CH]SC(=O)CC(F)F + [H] (hydrogen atom) | 406.9 |
| C-H | N#CCCSC(=O)C[C](F)F + [H] (hydrogen atom) | 429.7 |
| C-C | [C]#N + [CH2]CSC(=O)CC(F)F | 497.5 |
| C-F | N#CCCSC(=O)C[CH]F + [F] (fluorine atom) | 505.5 |

N#CCCSC(=O)CC=O

| bond | radicals formed | bond dissociation enthalpy (kJ/mol) |
| --- | --- | --- |
| C-C | N#CCCS[C]=O + [CH2]C=O | 316.1 |
| C-C | [CH2]C(=O)SCCC#N + [CH]=O (formyl radical) | 318.7 |
| C-S | N#CCC[S] + O=[C]CC=O | 319.9 |
| C-C | [CH2]C#N + [CH2]SC(=O)CC=O | 320.9 |
| C-S | [CH2]CC#N + O=CCC(=O)[S] | 328.9 |
| C-H | N#CCCSC(=O)C[C]=O + [H] (hydrogen atom) | 375.4 |
| C-H | N#CCCSC(=O)[CH]C=O + [H] (hydrogen atom) | 386.6 |
| C-H | N#C[CH]CSC(=O)CC=O + [H] (hydrogen atom) | 388.3 |
| C-H | N#CC[CH]SC(=O)CC=O + [H] (hydrogen atom) | 406.5 |
| C-C | [C]#N + [CH2]CSC(=O)CC=O | 497.3 |

N#CCSC(=O)CCC(=O)O

| bond | radicals formed | bond dissociation enthalpy (kJ/mol) |
| --- | --- | --- |
| C-S | [CH2]C#N + O=C(O)CCC(=O)[S] | 282.1 |
| C-S | N#CC[S] + O=[C]CCC(=O)O | 323.4 |
| C-C | [CH2]C(=O)SCC#N + [CH2]C(=O)O | 345.4 |
| C-C | N#CCS[C]=O + [CH2]CC(=O)O | 359.3 |
| C-H | N#C[CH]SC(=O)CCC(=O)O + [H] (hydrogen atom) | 367.0 |
| C-C | [CH2]CC(=O)SCC#N + O=[C]O | 393.9 |
| C-H | N#CCSC(=O)[CH]CC(=O)O + [H] (hydrogen atom) | 394.5 |
| C-H | N#CCSC(=O)C[CH]C(=O)O + [H] (hydrogen atom) | 403.3 |
| C-O | N#CCSC(=O)CC[C]=O + [OH] (hydroxyl radical) | 461.9 |
| O-H | N#CCSC(=O)CCC([O])=O + [H] (hydrogen atom) | 464.9 |
| C-C | [C]#N + [CH2]SC(=O)CCC(=O)O | 465.6 |